Proton affinities (calculated, gas phase, 298.15 K, machine-learned potential, ±2 kJ/mol)

**NCc1cc2cccc(O)c2[nH]1**

| ion formed | atom | proton affinity (kJ/mol) |
| --- | --- | --- |
| [NH3+]Cc1cc2cccc(O)c2[nH]1 | N | 911.7 |
| NCc1cc2cccc([OH2+])c2[nH]1 | O | 765.8 |

**CC(=O)NCC(=O)Nc1cccc(C(C)(C)C)c1**

| ion formed | atom | proton affinity (kJ/mol) |
| --- | --- | --- |
| CC(=O)NCC(=[OH+])Nc1cccc(C(C)(C)C)c1 | O | 929.9 |
| CC(=[OH+])NCC(=O)Nc1cccc(C(C)(C)C)c1 | O | 929.0 |

**Nc1ccc([N+](=O)[O-])s1**

| ion formed | atom | proton affinity (kJ/mol) |
| --- | --- | --- |
| [NH3+]c1ccc([N+](=O)[O-])s1 | N | 806.4 |

**Clc1n[nH]c(Cl)n1**

| ion formed | atom | proton affinity (kJ/mol) |
| --- | --- | --- |
| Clc1n[nH]c(Cl)[nH+]1 | N | 849.6 |
| Clc1nc(Cl)[nH+][nH]1 | N | 816.5 |

**O=CC=Cc1ccc(C(F)(F)F)cc1**

| ion formed | atom | proton affinity (kJ/mol) |
| --- | --- | --- |
| [OH+]=CC=Cc1ccc(C(F)(F)F)cc1 | O | 845.0 |

**CS(=O)(=O)c1cc(-c2ccccc2)on1**

| ion formed | atom | proton affinity (kJ/mol) |
| --- | --- | --- |
| CS(=O)(=O)c1cc(-c2ccccc2)o[nH+]1 | N | 856.2 |
| CS(=O)(=[OH+])c1cc(-c2ccccc2)on1 | O | 809.9 |

**CSC(C)C=O**

| ion formed | atom | proton affinity (kJ/mol) |
| --- | --- | --- |
| C[SH+]C(C)C=O | S | 830.0 |

**CC(C)(C)C1CC(c2ccccc2)C(=O)O1**

| ion formed | atom | proton affinity (kJ/mol) |
| --- | --- | --- |
| CC(C)(C)C1CC(c2ccccc2)C(=[OH+])O1 | O | 877.1 |
| CC(C)(C)C1CC(c2ccccc2)C(=O)[OH+]1 | O | 795.1 |